Effects of one substituent, computed (isolated molecules, 298.15 K, machine-learned potential, ±0.5 kcal/mol)

**Deprotonation enthalpy**

substituent,molecule,product,deprotonation enthalpy (kcal/mol)
methylsulfonyl,C#CCC(=O)NCS(C)(=O)=O,C#CCC(=O)[N-]CS(C)(=O)=O,339.6
acetamido,C#CCC(=O)NCNC(C)=O,C#CCC(=O)[N-]CNC(C)=O,348.0
acetoxy,C#CCC(=O)NCOC(C)=O,C#CCC(=O)[N-]COC(C)=O,351.5
phenyl,C#CCC(=O)NCc1ccccc1,C#CCC(=O)[N-]Cc1ccccc1,353.1
benzyl,C#CCC(=O)NCCc1ccccc1,C#CCC(=O)[N-]CCc1ccccc1,354.5

**Proton affinity**

substituent,molecule,product,proton affinity (kcal/mol)
fluoro,CC(=O)ON1CCOC(F)C1,CC(=O)O[NH+]1CCOC(F)C1,217.1
acetoxy,CC(=O)OC1CN(OC(C)=O)CCO1,CC(=O)OC1C[NH+](OC(C)=O)CCO1,217.3
methoxycarbonyl,COC(=O)C1CN(OC(C)=O)CCO1,COC(=O)C1C[NH+](OC(C)=O)CCO1,218.4
acetyl,CC(=O)ON1CCOC(C(C)=O)C1,CC(=O)O[NH+]1CCOC(C(C)=O)C1,218.6
hydroxymethyl,CC(=O)ON1CCOC(CO)C1,CC(=O)O[NH+]1CCOC(CO)C1,221.3